Computed positions (Å) and forces (kJ/mol/Å, ±0.9), a distorted molecule. Atoms in the order of the SMILES, hydrogens last

# C[C@H](Cc1ccc(Cl)cc1)OC(=O)CC=O

Energy above the relaxed shape: 929.0 kJ/mol

atom x y z Fx Fy Fz
C1 2.663 -1.197 1.800 405.8 -46.7 -1007.0
C2 1.651 -0.660 0.758 689.2 130.2 -257.0
C3 1.569 0.869 0.826 131.3 -37.9 314.3
C4 0.543 1.298 -0.095 -523.0 372.0 -54.5
C5 0.744 1.801 -1.386 196.9 -145.8 -163.7
C6 -0.245 2.233 -2.288 -269.8 38.9 402.0
C7 -1.784 2.440 -1.541 836.6 -148.2 -222.0
Cl8 -2.819 2.854 -2.699 -299.3 102.6 -140.1
C9 -1.873 2.193 -0.145 252.3 100.9 -993.9
C10 -0.882 1.647 0.365 899.2 -401.4 919.4
O11 0.536 -1.224 1.046 -623.5 -299.8 -0.9
C12 -0.245 -1.660 -0.030 -337.6 -23.5 570.3
O13 0.036 -1.564 -1.130 138.6 9.1 -450.7
C14 -1.789 -2.153 0.519 312.5 707.6 -1314.0
C15 -2.320 -2.950 -0.572 -36.0 96.9 -213.2
O16 -2.799 -3.975 -0.239 -130.6 -272.1 -44.8
H17 3.053 -2.166 1.556 -100.0 -117.8 41.0
H18 3.634 -0.732 1.559 -29.0 78.9 43.6
H19 2.417 -0.997 2.663 -247.5 143.1 841.3
H20 2.001 -0.869 -0.387 -60.0 1.9 253.8
H21 1.287 1.037 2.000 54.0 23.5 -270.3
H22 2.626 1.296 0.617 -182.0 -52.3 28.8
H23 1.813 1.621 -1.810 -171.8 62.2 59.2
H24 0.080 2.590 -3.278 -93.2 -21.0 47.1
H25 -2.731 2.450 -0.017 -949.5 242.0 406.7
H26 -0.993 1.655 1.620 54.0 -66.4 -307.0
H27 -1.665 -2.405 1.347 119.4 -503.1 1215.2
H28 -2.202 -1.169 0.533 -65.5 81.9 -11.0
H29 -2.332 -2.582 -1.781 28.4 -55.9 307.5